## Bond lengths and angles (computed, gas phase, atoms numbered as in the SMILES, hydrogens last)

### O/N=C/[C@@H]1CNC[C@H]2NCC[C@H]3CCO[C@]312

bond	length (Å)
O1-N2	1.406
N2=C3	1.274
C3-C4	1.490
C4-C5	1.545
C5-N6	1.457
N6-C7	1.447
C7-C8	1.536
C8-N9	1.466
N9-C10	1.459
C10-C11	1.533
C11-C12	1.511
C12-C13	1.519
C13-C14	1.536
C14-O15	1.440
O15-C16	1.428
C16-C4	1.541
C16-C8	1.545
C16-C12	1.528

angle	value (degrees)
O1-N2-C3	110.4
N2-C3-C4	119.6
C3-C4-C5	108.7
C3-C4-C16	116.0
C5-C4-C16	108.3
C4-C5-N6	111.5
C5-N6-C7	112.4
N6-C7-C8	109.5
C7-C8-N9	106.9
C7-C8-C16	112.1
N9-C8-C16	112.0
C8-N9-C10	118.0
N9-C10-C11	114.1
C10-C11-C12	105.1

### O/N=C\[C@@H]1CNC[C@@H]2NCC[C@@H]3CCO[C@]312

bond	length (Å)
O1-N2	1.408
N2=C3	1.277
C3-C4	1.494
C4-C5	1.542
C5-N6	1.452
N6-C7	1.457
C7-C8	1.524
C8-N9	1.450
N9-C10	1.458
C10-C11	1.520
C11-C12	1.536
C12-C13	1.531
C13-C14	1.533
C14-O15	1.434
O15-C16	1.433
C16-C4	1.550
C16-C8	1.540
C16-C12	1.537

angle	value (degrees)
O1-N2-C3	111.8
N2-C3-C4	128.3
C3-C4-C5	107.3
C3-C4-C16	115.3
C5-C4-C16	109.1
C4-C5-N6	114.5
C5-N6-C7	111.7
N6-C7-C8	113.1
C7-C8-N9	110.6
C7-C8-C16	110.8
N9-C8-C16	114.6
C8-N9-C10	110.3
N9-C10-C11	112.1
C10-C11-C12	114.1